One bond to hydrogen stretched or pressed: calculated positions (Å) and forces (eV/Å, ±0.009); atoms in the order of the SMILES, hydrogens last

molecule	bond	relaxed length (Å)	length (Å)	force on H, away from its neighbour (eV/Å)	energy above the relaxed shape (eV)
CS(=O)(=O)c1nccc(C(F)F)n1	C8–H18	1.078	0.949	6.831	0.392
COc1cccc(CCC(C)=O)c1	C11–H24	1.086	1.412	-4.661	1.025
O/C(=C/CCl)CCF	C4–H11	1.083	0.996	3.881	0.155
N[C@@H](C(=O)NC[C@H]1CO1)c1ccncc1	N1–H16	1.011	1.113	-3.201	0.180
Clc1cccc(/C=C/C2CCC2)c1	C4–H15	1.081	1.189	-2.783	0.165
N#CCCC(=S)OCc1ccncc1	C3–H16	1.088	1.306	-3.943	0.523
N#CC[SiH2]OCCC(=O)O	C6–H16	1.089	1.199	-2.631	0.161

CS(=O)(=O)c1nccc(C(F)F)n1:

19
positions, forces
C -1.580 -1.487 2.472 -0.021 0.005 -0.003
S -1.970 -0.549 1.034 -0.007 -0.010 0.003
O -2.656 -1.394 0.107 -0.002 -0.003 -0.004
O -2.537 0.700 1.439 0.003 0.003 0.005
C -0.359 -0.188 0.321 0.025 0.013 -0.018
N 0.713 -0.651 0.939 0.029 -0.011 0.005
C 1.885 -0.351 0.359 -0.127 0.017 -0.010
C 1.960 0.393 -0.804 -5.839 -1.494 2.885
C 0.751 0.818 -1.348 -0.038 -0.061 0.085
C 0.709 1.637 -2.610 -0.009 0.015 0.009
F 1.328 0.960 -3.607 0.004 -0.005 -0.009
F 1.403 2.787 -2.423 -0.007 -0.009 -0.002
N -0.421 0.533 -0.795 -0.021 0.016 -0.008
H -2.549 -1.709 2.915 0.008 -0.001 -0.003
H -1.068 -2.398 2.183 0.004 -0.003 0.000
H -0.976 -0.888 3.144 0.007 0.003 0.005
H 2.773 -0.723 0.851 0.004 0.004 -0.004
H 2.789 0.606 -1.213 5.976 1.524 -2.938
H -0.310 1.872 -2.907 0.012 -0.001 0.001

COc1cccc(CCC(C)=O)c1:

27
positions, forces
C 0.006 1.356 3.236 -0.026 0.002 -0.007
O 0.354 -0.016 3.214 -0.007 0.002 -0.005
C 0.056 -0.705 2.080 -0.015 0.016 -0.003
C 0.393 -2.059 2.086 0.011 -0.014 0.003
C 0.125 -2.833 0.971 -0.011 0.006 -0.025
C -0.475 -2.271 -0.155 0.014 -0.013 0.013
C -0.813 -0.923 -0.165 0.005 -0.007 0.013
C -1.415 -0.299 -1.397 0.008 0.001 0.028
C -0.348 0.243 -2.344 0.069 -0.046 -0.085
C 0.294 1.533 -1.872 0.052 0.431 0.163
C 1.638 1.860 -2.466 0.913 3.631 0.814
O -0.250 2.266 -1.075 -0.059 -0.079 0.001
C -0.548 -0.138 0.962 -0.009 0.013 -0.019
H -1.072 1.491 3.128 0.035 -0.002 0.006
H 0.324 1.728 4.204 -0.001 0.000 -0.001
H 0.517 1.907 2.444 0.001 -0.002 0.004
H 0.856 -2.478 2.968 0.002 0.002 0.004
H 0.379 -3.884 0.977 0.002 0.002 0.005
H -0.687 -2.886 -1.020 -0.002 0.002 -0.002
H -2.083 0.516 -1.118 -0.006 0.009 0.000
H -2.006 -1.048 -1.925 0.011 0.006 -0.009
H -0.782 0.466 -3.325 0.002 0.005 0.007
H 0.432 -0.502 -2.519 -0.017 -0.004 -0.001
H 1.993 3.193 -2.165 -1.163 -4.403 -0.992
H 2.379 1.180 -2.045 0.125 0.210 0.091
H 1.631 1.702 -3.544 0.065 0.240 -0.015
H -0.811 0.908 0.934 0.005 -0.008 0.009

O/C(=C/CCl)CCF:

16
positions, forces
O -0.139 1.210 1.788 -0.013 -0.016 0.005
C -0.324 0.474 0.651 -0.018 0.009 0.026
C -1.203 -0.530 0.571 -0.056 -0.028 0.055
C -1.386 -1.378 -0.629 -2.803 -0.319 2.453
Cl -2.881 -0.926 -1.544 -0.013 0.005 -0.013
C 0.593 0.950 -0.426 0.009 -0.020 -0.016
C 2.013 0.462 -0.228 -0.003 0.010 -0.014
F 2.054 -0.916 -0.400 -0.004 -0.006 -0.002
H -0.698 0.855 2.485 0.015 0.009 -0.020
H -1.835 -0.746 1.426 0.017 0.015 -0.003
H -0.629 -1.307 -1.273 2.921 0.331 -2.534
H -1.521 -2.422 -0.364 -0.047 0.013 0.052
H 0.238 0.643 -1.407 -0.003 -0.005 0.001
H 0.601 2.041 -0.403 0.002 0.000 0.002
H 2.683 0.902 -0.964 0.001 0.003 -0.002
H 2.372 0.682 0.775 -0.002 -0.003 0.010

N[C@@H](C(=O)NC[C@H]1CO1)c1ccncc1:

28
positions, forces
N -0.680 2.476 0.292 -2.808 0.947 -0.413
C -0.219 1.690 -0.847 -0.099 0.050 -0.063
C 1.059 0.912 -0.507 -0.032 0.017 0.049
O 1.778 0.480 -1.391 0.022 -0.003 -0.033
N 1.279 0.738 0.813 -0.015 0.015 0.007
C 2.325 -0.136 1.295 0.021 0.004 0.038
C 1.790 -1.502 1.603 -0.001 -0.023 -0.001
C 2.290 -2.271 2.737 0.013 -0.006 -0.006
O 1.032 -1.594 2.814 -0.010 0.013 -0.001
C -1.261 0.677 -1.261 0.041 -0.007 -0.031
C -1.257 0.159 -2.553 -0.005 -0.004 0.011
C -2.204 -0.796 -2.897 0.031 0.019 -0.006
N -3.133 -1.260 -2.057 -0.022 -0.012 0.004
C -3.123 -0.762 -0.820 0.009 0.009 0.007
C -2.217 0.195 -0.373 -0.028 -0.011 0.011
H -1.699 2.875 0.091 2.975 -1.077 0.501
H -0.070 3.271 0.433 -0.080 0.083 -0.041
H 0.039 2.288 -1.724 0.002 -0.005 -0.011
H 0.557 1.061 1.438 0.004 -0.006 0.001
H 2.764 0.290 2.198 -0.008 -0.006 -0.021
H 3.085 -0.194 0.518 -0.001 -0.003 -0.002
H 1.348 -2.033 0.766 0.003 0.002 0.002
H 3.072 -1.850 3.357 -0.005 0.001 0.000
H 2.227 -3.351 2.720 0.000 0.004 -0.001
H -0.520 0.486 -3.273 -0.008 -0.002 0.005
H -2.217 -1.210 -3.896 -0.005 -0.003 -0.007
H -3.877 -1.149 -0.146 0.003 0.000 -0.001
H -2.258 0.546 0.647 0.005 0.006 0.002

Clc1cccc(/C=C/C2CCC2)c1:

26
positions, forces
Cl -4.796 0.348 1.284 -0.013 0.000 0.002
C -3.205 0.846 1.756 0.028 0.019 0.028
C -3.057 1.700 2.844 -0.012 0.062 0.088
C -1.775 2.081 3.214 0.332 1.567 1.993
C -0.671 1.621 2.506 0.039 0.067 0.084
C -0.823 0.772 1.407 -0.019 0.005 0.006
C 0.371 0.332 0.675 0.003 0.019 0.022
C 0.394 -0.321 -0.493 -0.003 0.005 -0.012
C 1.633 -0.721 -1.203 -0.027 0.003 0.015
C 1.788 -2.190 -1.675 0.028 -0.014 0.017
C 2.488 -1.664 -2.945 -0.013 -0.008 -0.037
C 1.807 -0.303 -2.686 0.024 0.011 -0.003
C -2.115 0.379 1.042 0.002 -0.028 -0.047
H -3.927 2.047 3.381 -0.002 -0.007 -0.004
H -1.624 2.807 4.143 -0.356 -1.703 -2.172
H 0.324 1.927 2.802 -0.002 -0.005 -0.008
H 1.318 0.593 1.137 -0.004 -0.004 -0.004
H -0.538 -0.576 -0.990 0.011 -0.003 -0.002
H 2.512 -0.423 -0.629 0.009 0.006 0.008
H 0.813 -2.616 -1.912 -0.015 -0.007 -0.006
H 2.329 -2.874 -1.024 -0.008 0.003 -0.004
H 2.283 -2.167 -3.887 0.007 0.011 0.021
H 3.565 -1.597 -2.803 -0.001 -0.005 0.003
H 0.837 -0.250 -3.180 -0.004 0.002 -0.003
H 2.363 0.609 -2.891 -0.007 -0.007 -0.004
H -2.280 -0.292 0.212 0.004 0.014 0.017

N#CCCC(=S)OCc1ccncc1:

24
positions, forces
N -1.581 0.461 2.570 -0.038 -0.047 -0.009
C -0.650 1.117 2.761 0.072 0.254 -0.006
C 0.547 1.937 2.952 -0.843 3.220 -0.405
C 1.654 1.571 1.952 -0.076 0.247 -0.005
C 1.165 1.760 0.541 0.004 0.017 -0.038
S 1.086 3.205 -0.208 0.007 -0.024 0.011
O 0.760 0.596 0.046 0.012 0.006 0.013
C 0.129 0.592 -1.246 -0.001 -0.006 -0.021
C -0.387 -0.792 -1.483 -0.007 0.002 0.020
C -1.242 -1.402 -0.568 0.010 0.001 -0.003
C -1.705 -2.681 -0.843 0.014 -0.013 -0.033
N -1.385 -3.371 -1.945 0.002 0.025 0.017
C -0.569 -2.773 -2.813 -0.017 -0.015 0.003
C -0.045 -1.497 -2.628 -0.006 -0.009 0.006
H 0.906 1.799 3.972 -0.056 0.177 -0.029
H 0.218 3.192 2.802 0.972 -3.796 0.444
H 2.503 2.227 2.126 -0.018 -0.024 0.002
H 1.955 0.535 2.092 -0.028 -0.026 0.030
H -0.672 1.331 -1.234 -0.007 0.000 0.003
H 0.858 0.893 -1.998 0.001 -0.001 0.004
H -1.535 -0.899 0.344 -0.002 0.004 0.004
H -2.366 -3.179 -0.148 -0.007 -0.005 0.006
H -0.317 -3.342 -3.699 0.002 0.002 -0.002
H 0.619 -1.070 -3.367 0.012 0.006 -0.012

N#CC[SiH2]OCCC(=O)O:

19
positions, forces
N 0.697 2.055 -2.049 -0.006 -0.002 -0.029
C 0.922 1.993 -0.916 0.009 0.002 0.022
C 1.149 1.876 0.512 -0.025 0.027 0.005
Si -0.348 1.222 1.467 0.005 0.035 0.024
O -0.454 -0.401 1.438 -0.078 -0.109 -0.062
C -1.237 -1.226 0.591 -1.301 -1.331 1.456
C -0.332 -2.109 -0.257 -0.053 -0.061 0.082
C 0.515 -1.246 -1.148 0.004 0.004 0.007
O 1.669 -0.967 -0.945 0.005 0.005 -0.004
O -0.204 -0.747 -2.166 -0.017 0.001 0.008
H 1.996 1.208 0.676 0.020 -0.011 0.008
H 1.404 2.859 0.913 -0.006 -0.026 -0.006
H -0.137 1.617 2.868 -0.002 -0.006 -0.008
H -1.565 1.832 0.899 -0.002 -0.004 -0.003
H -1.880 -0.621 -0.052 -0.057 -0.051 0.072
H -1.930 -1.914 1.287 1.494 1.509 -1.554
H -0.954 -2.766 -0.863 -0.002 0.000 -0.001
H 0.318 -2.697 0.384 0.003 0.007 -0.008
H 0.311 -0.033 -2.574 0.011 0.010 -0.010